## Computed bonds broken and formed (gas phase, 298.15 K, bond dissociation enthalpies in kJ/mol, from a machine-learned potential, ±2 kJ/mol)

O=CC1(O)COC(F)O1 + CCl -> C + O=CC1(O)OC(F)OC1Cl: ΔH -12.6 kJ/mol
  broken: H-C in O=CC1(O)COC(F)O1 405.7, C-Cl in CCl 349.7
  formed: H-C in C 438.0, C-Cl in O=CC1(O)OC(F)OC1Cl 330.0

C#CCC#CC + S -> CC#CCC#CS + [H][H]: ΔH 53.7 kJ/mol
  broken: C-H in C#CCC#CC 558.3, S-H in S 380.5
  formed: C-S in CC#CCC#CS 449.7, H-H in [H][H] 435.4

C=NCCCO + OO -> C=NCCO + OCO: ΔH -231.8 kJ/mol
  broken: C-C in C=NCCCO 374.1, O-O in OO 209.5
  formed: C-O in C=NCCO 402.6, C-O in OCO 412.8

Nc1ncccc1Cl + C -> CN + Clc1cccnc1: ΔH 81.6 kJ/mol
  broken: N-C in Nc1ncccc1Cl 450.0, C-H in C 438.0
  formed: N-C in CN 352.4, C-H in Clc1cccnc1 454.0